A relaxed molecule, calculated positions (Å). Atoms in no particular order

C1: at (-0.670, -0.265, 2.472)
N2: at (-0.516, 0.326, 1.203)
H3: at (-0.517, 2.198, 0.289)
H4: at (1.022, 1.764, 1.057)
C5: at (0.260, -1.143, -2.133)
C6: at (-0.065, 1.700, 1.144)
C7: at (-0.304, -0.488, 0.122)
H8: at (-1.213, 0.402, 3.137)
F9: at (0.562, -0.509, 3.086)
H10: at (1.270, 0.169, -3.367)
H11: at (-1.174, -1.223, 2.375)
H12: at (0.973, -1.397, -4.015)
H13: at (0.504, 0.890, -1.287)
H14: at (-0.589, -1.525, 0.254)
O15: at (-0.122, -2.293, -1.994)
N16: at (0.777, -0.701, -3.320)
H17: at (-0.375, 2.212, 2.052)
C18: at (0.180, -0.118, -1.076)

Bonds of each atom but hydrogen, with their lengths:
C1: N2 1.408, H8 1.087, F9 1.398, H11 1.087
N2: C1 1.408, C6 1.447, C7 1.370
C5: O15 1.220, N16 1.368, C18 1.475
C6: N2 1.447, H3 1.088, H4 1.092, H17 1.088
C7: N2 1.370, H14 1.084, C18 1.344
F9: C1 1.398
O15: C5 1.220
N16: C5 1.368, H10 1.001, H12 1.003
C18: C5 1.475, C7 1.344, H13 1.080

Double bonds: C5=O15, C7=C18

SMILES: CN(/C=C/C(N)=O)CF

Atoms in the order of the SMILES: C6, N2, C7, C18, C5, N16, O15, C1, F9